A distorted molecule: computed positions (Å), relaxed positions (Å), forces (kJ/mol/Å, ±0.9) and work on the way back, half of force times distance (kJ/mol); atoms in the order of the SMILES, hydrogens last

# N#CC(N)(N)Cc1ccc(N)cc1

25
positions, relaxed positions, forces, work
N 1.135 -1.827 2.586 1.090 -1.846 2.635 -179.5 -668.8 344.7 18.8
C 1.435 -0.887 2.101 1.375 -0.851 2.119 66.7 731.3 -351.5 8.0
C 1.742 0.397 1.332 1.765 0.394 1.403 40.4 -55.8 420.2 15.5
N 2.559 1.104 2.333 2.588 1.158 2.320 268.8 92.3 -50.2 6.7
N 2.349 0.038 0.184 2.458 0.100 0.155 368.3 227.9 -111.0 28.7
C 0.563 1.258 1.003 0.504 1.217 1.089 132.8 494.3 642.1 13.6
C -0.267 0.542 0.220 -0.431 0.567 0.109 -882.3 -408.9 -609.1 101.0
C -1.387 -0.418 0.567 -1.388 -0.358 0.530 380.8 234.9 78.6 5.4
C -2.163 -1.033 -0.491 -2.231 -0.983 -0.374 -245.8 -494.5 2011.4 113.7
C -2.070 -0.722 -1.595 -2.143 -0.700 -1.740 -23.9 440.2 -2029.2 152.8
N -3.104 -1.097 -2.641 -3.031 -1.282 -2.645 117.9 -334.4 188.1 34.9
C -1.127 0.179 -2.122 -1.194 0.228 -2.170 -107.7 119.0 -235.4 12.2
C -0.379 0.853 -1.248 -0.355 0.849 -1.255 280.1 52.9 215.1 2.5
H 3.397 0.548 2.772 3.368 0.604 2.649 -212.4 109.6 -149.3 15.3
H 2.974 1.944 1.818 2.969 1.948 1.812 -49.2 -138.7 106.1 -0.5
H 3.202 -0.403 0.320 3.245 -0.513 0.328 183.7 -68.3 47.5 7.9
H 1.909 -0.478 -0.458 1.835 -0.375 -0.490 -271.5 -191.2 -257.6 4.3
H 0.135 1.637 2.187 0.003 1.417 2.036 73.9 -128.4 -330.0 34.2
H 0.837 2.297 0.547 0.862 2.169 0.693 10.7 -201.8 63.3 17.7
H -1.461 -0.542 1.697 -1.473 -0.596 1.583 -45.8 -46.5 -174.2 11.5
H -3.013 -1.680 -0.090 -2.969 -1.692 -0.023 114.6 71.3 -72.5 -0.3
H -3.352 -2.133 -2.246 -3.410 -2.165 -2.345 30.1 284.8 -189.7 4.0
H -2.611 -1.203 -3.571 -2.689 -1.333 -3.590 -73.1 -14.0 147.6 2.4
H -1.220 0.574 -3.244 -1.123 0.472 -3.222 31.4 -114.7 253.9 10.2
H 0.310 1.586 -1.675 0.374 1.569 -1.608 -9.0 7.4 40.9 1.0

Sum of the work: 621.3 kJ/mol. Energy above the relaxed shape: 583.4 kJ/mol